## Calculated geometry (gas phase, Å, at the energy minimum)

15
C3H9NOSi
H -0.499 0.707 -2.106
C -1.034 -0.387 0.147
H -0.111 1.373 2.054
H -2.488 0.982 2.042
H -1.895 -0.498 -0.514
H 2.287 -0.210 -1.604
C 1.456 -0.932 -0.061
H -1.005 -1.258 0.806
H 1.593 -0.549 0.956
Si -1.291 1.155 1.198
C 0.228 -0.293 -0.654
H 1.263 -2.008 0.026
H -1.475 2.317 0.310
N 0.371 0.299 -1.772
O 2.600 -0.697 -0.827

Structure: N=C(CO)C[SiH3]